## Computed conformers (gas phase, atoms numbered as in the SMILES, hydrogens last, machine-learned potential, ±0.4 kJ/mol)

### CC(C)CCN=O

| conformer | shape | relative energy (kJ/mol) |
| --- | --- | --- |
| 1 | C1-C2-C4-C5 -177°; C2-C4-C5-N6 63°; C4-C5-N6-O7 -123° | 0.0 |
| 2 | C1-C2-C4-C5 -175°; C2-C4-C5-N6 170°; C4-C5-N6-O7 112° | 1.2 |
| 3 | C1-C2-C4-C5 176°; C2-C4-C5-N6 -179°; C4-C5-N6-O7 117° | 1.3 |
| 4 | C1-C2-C4-C5 -175°; C2-C4-C5-N6 63°; C4-C5-N6-O7 121° | 3.3 |
| 5 | C1-C2-C4-C5 -63°; C2-C4-C5-N6 175°; C4-C5-N6-O7 112° | 3.9 |

### O=C(O)[C@@H](NS)C1CC1

| conformer | shape | relative energy (kJ/mol) |
| --- | --- | --- |
| 1 | O1-C2-O3-H10 -1°; O1-C2-C4-N5 -38°; C2-C4-N5-S6 -177°; C4-N5-S6-H13 -64°; C2-C4-C7-C8 80° | 0.0 |
| 2 | O1-C2-O3-H10 0°; O1-C2-C4-N5 153°; C2-C4-N5-S6 -65°; C4-N5-S6-H13 66°; C2-C4-C7-C8 30° | 1.5 |
| 3 | O1-C2-O3-H10 0°; O1-C2-C4-N5 -41°; C2-C4-N5-S6 -176°; C4-N5-S6-H13 -65°; C2-C4-C7-C8 21° | 3.8 |
| 4 | O1-C2-O3-H10 0°; O1-C2-C4-N5 2°; C2-C4-N5-S6 -153°; C4-N5-S6-H13 66°; C2-C4-C7-C8 154° | 4.6 |
| 5 | O1-C2-O3-H10 -1°; O1-C2-C4-N5 -133°; C2-C4-N5-S6 62°; C4-N5-S6-H13 -65°; C2-C4-C7-C8 158° | 6.8 |